Computed geometry (gas phase, Å, at the energy minimum)

21
C9H10OS
H -1.9185 1.5440 -0.5370
H -3.8817 -0.0338 -0.5767
C 0.2908 -0.1304 -0.0473
H 4.1257 0.3082 -0.2663
H 0.2339 2.0038 0.2486
H -1.7680 1.3246 1.1860
C -1.1871 -0.3634 0.0368
H -3.7270 -0.2706 1.1529
C -2.0920 0.8264 0.2690
C 3.0528 0.1851 -0.2056
S 3.5839 -2.4426 -0.6080
O -1.6389 -1.4846 -0.0784
C -3.5568 0.4392 0.3470
C 2.4895 -1.0869 -0.3404
C 1.1110 -1.2387 -0.2594
H -4.1719 1.3197 0.5223
H 2.6806 2.2668 0.1080
C 2.2368 1.2869 0.0050
H 0.6431 -2.2085 -0.3565
C 0.8562 1.1370 0.0842
H 2.6375 -3.3824 -0.6843

Structure: CCC(=O)c1cccc(S)c1

24
C11H11NO
C 0.0528 -1.3176 0.7739
H -0.8248 2.4756 -4.2702
H -1.7274 1.1028 -3.6374
C 0.2810 0.0131 1.1100
C -0.2618 0.7785 -1.3024
H -0.2406 -1.5995 -0.2264
O 0.3448 2.2714 0.4533
H 0.6007 2.5092 -2.2162
C 0.5816 -1.9845 3.0424
C -0.0329 -3.6840 1.3869
H 0.4631 0.0594 -1.6968
H 0.8289 1.3779 2.6534
C 0.1380 1.1255 0.1126
H 1.0999 -0.3946 4.3803
C -0.3580 1.9908 -2.2112
H 0.6954 -2.7661 3.7793
C 0.8073 -0.6537 3.3733
C -0.7574 1.6007 -3.6263
H -0.0297 0.9179 -4.0661
H -1.2179 0.2467 -1.2682
H -1.0784 2.6938 -1.7935
N -0.2258 -4.7876 1.0938
C 0.2036 -2.3136 1.7407
C 0.6577 0.3381 2.4150

Structure: CCCC(=O)c1cccc(C#N)c1

26
C11H12O3
C -1.1338 0.1336 0.1778
C 1.3267 -0.2286 0.6457
H -0.9558 0.1988 -0.8856
C -3.5052 0.4952 -0.3783
H -1.9057 -0.0848 3.9569
O -4.7327 0.6163 0.1656
H 3.6777 0.4629 -0.6058
H -5.3353 0.7634 -0.5739
H 3.4671 -1.2603 -0.7356
C -2.7258 0.1915 1.9946
C -0.0990 -0.0783 1.0821
O 2.1987 -0.4084 1.4712
C -0.3873 -0.1564 2.4477
H 1.2680 0.8048 -1.2117
H 0.4299 -0.3220 3.1347
H 4.4574 -0.3431 -2.8393
C 3.1190 -0.3083 -1.1360
H 1.0571 -0.9202 -1.3452
C -2.4443 0.2689 0.6331
H 2.8632 -1.0146 -3.1692
O -3.3151 0.5673 -1.5662
H 3.0744 0.7284 -3.0391
C 1.6405 -0.1506 -0.8303
C -1.6911 -0.0230 2.8999
H -3.7438 0.2978 2.3369
C 3.3951 -0.2302 -2.6300

Structure: CCCC(=O)c1cccc(C(=O)O)c1

25
C10H13NO
O -0.2471 2.0724 -0.1413
H -1.8530 1.2259 1.4521
C 1.2792 0.5591 -1.1630
N -3.2536 -0.4234 3.0203
C -1.5866 0.1803 1.3718
H -2.3884 -2.8866 2.5562
H 3.8305 0.8711 -2.2054
C -0.5500 -0.1744 0.5113
H -0.5658 -3.5195 1.0294
H 3.4637 2.2120 -3.2864
C -0.8469 -2.4799 1.1214
C -2.2598 -0.7871 2.1124
C 1.8795 1.7565 -1.8772
H 2.0386 0.0476 -0.5641
H 1.1023 2.2533 -2.4576
H 2.7077 0.6421 -3.5417
C -0.1747 -1.5120 0.3830
C 3.0355 1.3492 -2.7789
H -3.6926 0.4601 2.8246
C 0.1256 0.9212 -0.2537
H 2.2133 2.4838 -1.1373
H 0.9255 -0.1814 -1.8867
H 0.6264 -1.8024 -0.2796
H -3.9316 -1.1414 3.2115
C -1.8777 -2.1264 1.9791

Structure: CCCC(=O)c1cccc(N)c1